Calculated positions (Å), relaxed molecules. Atoms in the order of the SMILES, hydrogens last

atom x y z
C1 1.412 2.767 1.505
C2 0.944 1.977 0.726
C3 0.380 0.983 -0.179
C4 0.303 -0.406 0.433
N5 0.590 -0.700 1.634
C6 -0.122 -1.529 -0.481
C7 -1.449 -1.324 -1.168
F8 -2.385 -0.894 -0.283
F9 -1.355 -0.365 -2.135
H10 1.824 3.480 2.177
H11 -0.622 1.286 -0.485
H12 0.970 0.933 -1.096
H13 0.891 0.135 2.138
H14 0.624 -1.681 -1.263
H15 -0.180 -2.434 0.120
H16 -1.824 -2.228 -1.643

Bonds of each atom but hydrogen, with their lengths:
C1: C2 1.204, H10 1.063
C2: C1 1.204, C3 1.458
C3: C2 1.458, C4 1.520, H11 1.091, H12 1.092
C4: C3 1.520, N5 1.269, C6 1.509
N5: C4 1.269, H13 1.021
C6: C4 1.509, C7 1.508, H14 1.091, H15 1.088
C7: C6 1.508, F8 1.358, F9 1.365, H16 1.088
F8: C7 1.358
F9: C7 1.365

Double bond: C4=N5
Triple bond: C1#C2

SMILES: C#CCC(=N)CC(F)F


atom x y z
C1 -1.394 -1.681 1.179
C2 -1.638 -1.178 -0.030
C3 -0.588 -0.876 -1.053
C4 -0.453 0.624 -1.330
C5 0.026 1.401 -0.109
C6 1.422 0.999 0.266
O7 2.357 0.853 -0.483
O8 1.535 0.808 1.593
O9 2.886 0.452 1.934
H10 -2.191 -1.867 1.884
H11 -0.386 -1.921 1.492
H12 -2.661 -0.941 -0.307
H13 -0.834 -1.380 -1.989
H14 0.373 -1.278 -0.721
H15 -1.419 1.027 -1.640
H16 0.247 0.782 -2.149
H17 0.058 2.470 -0.324
H18 -0.630 1.248 0.746
H19 3.293 0.456 1.041

Bonds of each atom but hydrogen, with their lengths:
C1: C2 1.332, H10 1.080, H11 1.082
C2: C1 1.332, C3 1.497, H12 1.086
C3: C2 1.497, C4 1.531, H13 1.091, H14 1.093
C4: C3 1.531, C5 1.524, H15 1.092, H16 1.089
C5: C4 1.524, C6 1.500, H17 1.091, H18 1.088
C6: C5 1.500, O7 1.207, O8 1.345
O7: C6 1.207
O8: C6 1.345, O9 1.438
O9: O8 1.438, H19 0.981

Double bonds: C1=C2, C6=O7

SMILES: C=CCCCC(=O)OO